**Calculated geometry of O=C(OCC(F)(F)F)c1nsc(Br)n1, C5H2BrF3N2O2S (gas phase, Å, at the energy minimum)**

Rotational constants (GHz): 1.636, 0.147, 0.138

16
O=C(OCC(F)(F)F)c1nsc(Br)n1 C5H2BrF3N2O2S
O 0.5988 -0.8453 -1.6421
C 0.0642 -0.1893 -0.7934
O 0.3581 -0.2507 0.5133
C 1.3804 -1.1871 0.8184
C 1.5799 -1.1398 2.3126
F 1.9589 0.0671 2.7267
F 0.4737 -1.4711 2.9745
F 2.5374 -2.0101 2.6488
C -1.0199 0.8038 -1.0602
N -1.5755 1.4859 -0.0824
S -2.7091 2.4629 -0.7497
C -2.3661 1.8906 -2.3293
Br -3.2535 2.5074 -3.8392
N -1.4289 0.9925 -2.3497
H 2.3130 -0.9233 0.3248
H 1.0886 -2.1935 0.5269